# Computed enthalpies of homolysis (isolated molecules, 298.15 K, ±0.03 eV)

## N#CC(O)(NB(O)O)c1cccc(C(Cl)CO)c1

| bond | radicals formed | enthalpy of homolysis (eV) |
| --- | --- | --- |
| B-O | N#CC(O)(N[B]O)c1cccc(C(Cl)CO)c1 + hydroxyl radical, [OH] | 6.486 |
| B-N | N#CC([NH])(O)c1cccc(C(Cl)CO)c1 + O[B]O | 5.476 |
| O-H | N#CC(O)(NB([O])O)c1cccc(C(Cl)CO)c1 + hydrogen atom, [H] | 5.219 |
| C-H | N#CC(O)(NB(O)O)c1[c]c(C(Cl)CO)ccc1 + hydrogen atom, [H] | 4.947 |
| C-H | N#CC(O)(NB(O)O)c1[c]ccc(C(Cl)CO)c1 + hydrogen atom, [H] | 4.932 |
| C-H | N#CC(O)(NB(O)O)c1cc[c]c(C(Cl)CO)c1 + hydrogen atom, [H] | 4.928 |
| C-H | N#CC(O)(NB(O)O)c1c[c]cc(C(Cl)CO)c1 + hydrogen atom, [H] | 4.916 |
| N-H | N#CC(O)([N]B(O)O)c1cccc(C(Cl)CO)c1 + hydrogen atom, [H] | 4.877 |
| O-H | N#CC([O])(NB(O)O)c1cccc(C(Cl)CO)c1 + hydrogen atom, [H] | 4.688 |
| O-H | N#CC(O)(NB(O)O)c1cccc(C(Cl)C[O])c1 + hydrogen atom, [H] | 4.619 |
| C-C | N#CC(O)(NB(O)O)c1c[c]ccc1 + OC[CH]Cl | 4.398 |
| C-C | [C]#N + OCC(Cl)c1cccc([C](O)NB(O)O)c1 | 4.166 |
| C-O | [CH2]C(Cl)c1cccc(C(O)(C#N)NB(O)O)c1 + hydroxyl radical, [OH] | 4.108 |
| C-H | N#CC(O)(NB(O)O)c1cccc(C(Cl)[CH]O)c1 + hydrogen atom, [H] | 4.082 |
| C-H | N#CC(O)(NB(O)O)c1cccc([C](Cl)CO)c1 + hydrogen atom, [H] | 3.821 |
| C-C | N#C[C](O)NB(O)O + OCC(Cl)c1c[c]ccc1 | 3.697 |
| C-N | N#C[C](O)c1cccc(C(Cl)CO)c1 + [NH]B(O)O | 3.363 |
| C-C | N#CC(O)(NB(O)O)c1cccc([CH]Cl)c1 + [CH2]O | 3.227 |
| C-Cl | N#CC(O)(NB(O)O)c1cccc([CH]CO)c1 + chlorine atom, [Cl] | 3.211 |
| C-O | N#C[C](NB(O)O)c1cccc(C(Cl)CO)c1 + hydroxyl radical, [OH] | 3.106 |

## N#CC(O)(c1nnon1)C(F)(F)F

| bond | radicals formed | enthalpy of homolysis (eV) |
| --- | --- | --- |
| C-F | N#CC(O)([C](F)F)c1nnon1 + fluorine atom, [F] | 5.475 |
| O-H | N#CC([O])(c1nnon1)C(F)(F)F + hydrogen atom, [H] | 4.989 |
| C-C | [C]#N + O[C](c1nnon1)C(F)(F)F | 4.113 |
| C-C | N#C[C](O)C(F)(F)F + [c]1nnon1 | 4.089 |
| C-O | N#C[C](c1nnon1)C(F)(F)F + hydroxyl radical, [OH] | 3.386 |
| C-C | N#C[C](O)c1nnon1 + F[C](F)F | 3.052 |

## N#CC(c1ncco1)C1CCCCN1

| bond | radicals formed | enthalpy of homolysis (eV) |
| --- | --- | --- |
| C-H | N#CC(c1nc[c]o1)C1CCCCN1 + hydrogen atom, [H] | 5.281 |
| C-H | N#CC(c1n[c]co1)C1CCCCN1 + hydrogen atom, [H] | 5.189 |
| C-C | [C]#N + [CH](c1ncco1)C1CCCCN1 | 4.584 |
| C-C | N#C[CH]C1CCCCN1 + [c]1ncco1 | 4.444 |
| C-H | N#CC(c1ncco1)C1CC[CH]CN1 + hydrogen atom, [H] | 4.365 |
| C-H | N#CC(c1ncco1)C1[CH]CCCN1 + hydrogen atom, [H] | 4.359 |
| C-H | N#CC(c1ncco1)C1C[CH]CCN1 + hydrogen atom, [H] | 4.311 |
| N-H | N#CC(c1ncco1)C1CCCC[N]1 + hydrogen atom, [H] | 4.172 |
| C-H | N#CC(c1ncco1)C1CCC[CH]N1 + hydrogen atom, [H] | 4.022 |
| C-H | N#CC([C]1CCCCN1)c1ncco1 + hydrogen atom, [H] | 3.952 |
| C-H | N#C[C](c1ncco1)C1CCCCN1 + hydrogen atom, [H] | 3.594 |
| C-C | N#C[CH]c1ncco1 + [CH]1CCCCN1 | 2.926 |

## N#CC1(B(O)O)CCCCC1C(F)F

| bond | radicals formed | enthalpy of homolysis (eV) |
| --- | --- | --- |
| B-O | N#CC1([B]O)CCCCC1C(F)F + hydroxyl radical, [OH] | 6.489 |
| C-F | N#CC1(B(O)O)CCCCC1[CH]F + fluorine atom, [F] | 5.183 |
| O-H | N#CC1(B([O])O)CCCCC1C(F)F + hydrogen atom, [H] | 5.062 |
| C-C | [C]#N + OB(O)[C]1CCCCC1C(F)F | 4.940 |
| C-H | N#CC1(B(O)O)CCCCC1[C](F)F + hydrogen atom, [H] | 4.388 |
| C-H | N#CC1(B(O)O)CCC[CH]C1C(F)F + hydrogen atom, [H] | 4.335 |
| C-H | N#CC1(B(O)O)C[CH]CCC1C(F)F + hydrogen atom, [H] | 4.325 |
| C-H | N#CC1(B(O)O)[CH]CCCC1C(F)F + hydrogen atom, [H] | 4.315 |
| C-H | N#CC1(B(O)O)CC[CH]CC1C(F)F + hydrogen atom, [H] | 4.312 |
| C-H | N#CC1(B(O)O)CCCC[C]1C(F)F + hydrogen atom, [H] | 4.300 |
| C-B | N#C[C]1CCCCC1C(F)F + O[B]O | 4.102 |
| C-C | N#CC1(B(O)O)[CH]CCCC1 + F[CH]F | 4.096 |

## N#CC1(B(O)O)CO1

| bond | radicals formed | enthalpy of homolysis (eV) |
| --- | --- | --- |
| B-O | N#CC1([B]O)CO1 + hydroxyl radical, [OH] | 6.381 |
| O-H | N#CC1(B([O])O)CO1 + hydrogen atom, [H] | 5.002 |
| C-C | [C]#N + OB(O)[C]1CO1 | 4.762 |
| C-H | N#CC1(B(O)O)[CH]O1 + hydrogen atom, [H] | 4.541 |
| C-B | N#C[C]1CO1 + O[B]O | 4.409 |

## N#CC1(Br)CCCCS1

| bond | radicals formed | enthalpy of homolysis (eV) |
| --- | --- | --- |
| C-C | [C]#N + Br[C]1CCCCS1 | 4.638 |
| C-H | N#CC1(Br)C[CH]CCS1 + hydrogen atom, [H] | 4.309 |
| C-H | N#CC1(Br)CC[CH]CS1 + hydrogen atom, [H] | 4.276 |
| C-H | N#CC1(Br)[CH]CCCS1 + hydrogen atom, [H] | 4.232 |
| C-H | N#CC1(Br)CCC[CH]S1 + hydrogen atom, [H] | 4.113 |
| C-Br | N#C[C]1CCCCS1 + bromine atom, [Br] | 2.247 |

## N#CC1(C(F)F)CCNc2ccncc21

| bond | radicals formed | enthalpy of homolysis (eV) |
| --- | --- | --- |
| C-F | N#CC1([CH]F)CCNc2ccncc21 + fluorine atom, [F] | 5.207 |
| C-H | N#CC1(C(F)F)CCNc2[c]cncc21 + hydrogen atom, [H] | 4.940 |
| C-H | N#CC1(C(F)F)CCNc2c[c]ncc21 + hydrogen atom, [H] | 4.678 |
| C-H | N#CC1(C(F)F)CCNc2ccn[c]c21 + hydrogen atom, [H] | 4.576 |
| C-H | N#CC1([C](F)F)CCNc2ccncc21 + hydrogen atom, [H] | 4.429 |
| C-C | [C]#N + FC(F)[C]1CCNc2ccncc21 | 4.428 |
| C-H | N#CC1(C(F)F)[CH]CNc2ccncc21 + hydrogen atom, [H] | 4.396 |
| N-H | N#CC1(C(F)F)CC[N]c2ccncc21 + hydrogen atom, [H] | 4.016 |
| C-H | N#CC1(C(F)F)C[CH]Nc2ccncc21 + hydrogen atom, [H] | 3.884 |
| C-C | N#C[C]1CCNc2ccncc21 + F[CH]F | 3.039 |